Conformers, calculated (isolated molecules, atoms numbered as in the SMILES, hydrogens last, ±0.1 kcal/mol)

COC(=O)c1cnn(CC(=O)N2[C@@H](C)[C@H]3CCN[C@@H]32)n1

conformer: shape | relative energy (kcal/mol)
1: C1-O2-C3-O4 0°; O2-C3-C5-C6 179°; N7-N8-C9-C10 -126°; N8-C9-C10-O11 -121°; C9-C10-N12-C13 -157° | 0.00
2: C1-O2-C3-O4 -1°; O2-C3-C5-C6 179°; N7-N8-C9-C10 122°; N8-C9-C10-O11 148°; C9-C10-N12-C13 -160° | 1.33
3: C1-O2-C3-O4 0°; O2-C3-C5-C6 5°; N7-N8-C9-C10 71°; N8-C9-C10-O11 -163°; C9-C10-N12-C13 44° | 1.62
4: C1-O2-C3-O4 -1°; O2-C3-C5-C6 180°; N7-N8-C9-C10 90°; N8-C9-C10-O11 -4°; C9-C10-N12-C13 -158° | 2.43
5: C1-O2-C3-O4 0°; O2-C3-C5-C6 -179°; N7-N8-C9-C10 74°; N8-C9-C10-O11 39°; C9-C10-N12-C13 51° | 2.51

COC(=O)c1cnn(CC(=O)N2[C@@H]3NCC[C@@H]3[C@@H]2C)n1

1: C1-O2-C3-O4 0°; O2-C3-C5-C6 2°; N7-N8-C9-C10 52°; N8-C9-C10-O11 -133°; C9-C10-N12-C13 -166° | 0.00
2: C1-O2-C3-O4 1°; O2-C3-C5-C6 -179°; N7-N8-C9-C10 -84°; N8-C9-C10-O11 -1°; C9-C10-N12-C13 20° | 0.78
3: C1-O2-C3-O4 0°; O2-C3-C5-C6 180°; N7-N8-C9-C10 -90°; N8-C9-C10-O11 8°; C9-C10-N12-C13 21° | 0.81
4: C1-O2-C3-O4 0°; O2-C3-C5-C6 1°; N7-N8-C9-C10 -127°; N8-C9-C10-O11 67°; C9-C10-N12-C13 173° | 1.10
5: C1-O2-C3-O4 -1°; O2-C3-C5-C6 3°; N7-N8-C9-C10 -84°; N8-C9-C10-O11 -5°; C9-C10-N12-C13 27° | 1.82

CSC(O)(O)C[C@@H]1CO1

1: C1-S2-C3-O4 172°; S2-C3-O4-H13 156°; S2-C3-O5-H14 63°; S2-C3-C6-C7 179°; C3-C6-C7-C8 131°; hydrogen bond O4-H···O9 1.95 Å | 0.00
2: C1-S2-C3-O4 44°; S2-C3-O4-H13 -161°; S2-C3-O5-H14 -61°; S2-C3-C6-C7 175°; C3-C6-C7-C8 34°; hydrogen bond O4-H···O9 1.83 Å | 0.30
3: C1-S2-C3-O4 -59°; S2-C3-O4-H13 -61°; S2-C3-O5-H14 -92°; S2-C3-C6-C7 56°; C3-C6-C7-C8 130°; hydrogen bond O5-H···O9 1.95 Å | 0.53
4: C1-S2-C3-O4 -173°; S2-C3-O4-H13 -161°; S2-C3-O5-H14 -58°; S2-C3-C6-C7 172°; C3-C6-C7-C8 35°; hydrogen bond O4-H···O9 1.86 Å | 0.65
5: C1-S2-C3-O4 149°; S2-C3-O4-H13 -58°; S2-C3-O5-H14 -96°; S2-C3-C6-C7 60°; C3-C6-C7-C8 128°; hydrogen bond O5-H···O9 1.95 Å | 1.00

19
CSC(O)(O)C[C@@H]1CO1 conformer 1, 0.00 kcal/mol
C -1.95 1.16 -1.95
S -2.38 0.49 -0.33
C -0.73 0.46 0.45
O -1.03 0.12 1.77
O -0.10 1.70 0.37
C 0.21 -0.55 -0.20
C 1.56 -0.54 0.45
C 2.20 -1.78 0.88
O 1.56 -0.94 1.84
H -1.33 2.04 -1.84
H -2.89 1.44 -2.42
H -1.45 0.42 -2.57
H -0.25 -0.29 2.15
H -0.64 2.32 0.87
H -0.25 -1.53 -0.12
H 0.32 -0.30 -1.26
H 2.18 0.33 0.26
H 1.70 -2.72 0.69
H 3.28 -1.82 0.97

19
CSC(O)(O)C[C@@H]1CO1 conformer 2, 0.30 kcal/mol
C 2.54 -1.34 0.83
S 0.87 -1.98 1.02
C -0.08 -0.79 0.01
O 0.63 -0.58 -1.17
O -1.33 -1.39 -0.22
C -0.33 0.50 0.78
C -1.01 1.62 0.03
C -2.03 1.44 -1.00
O -0.67 1.79 -1.36
H 2.63 -0.33 1.23
H 3.19 -2.00 1.40
H 2.84 -1.35 -0.22
H 0.29 0.26 -1.55
H -1.15 -2.21 -0.69
H -0.92 0.26 1.66
H 0.63 0.87 1.13
H -1.03 2.56 0.57
H -2.32 0.44 -1.29
H -2.74 2.23 -1.18

19
CSC(O)(O)C[C@@H]1CO1 conformer 3, 0.53 kcal/mol
C -1.95 0.54 -1.74
S -1.56 1.32 -0.16
C -0.89 -0.12 0.76
O -1.84 -1.13 0.86
O -0.61 0.36 2.04
C 0.34 -0.74 0.11
C 1.45 0.24 -0.11
C 2.81 -0.05 0.32
O 1.98 0.83 1.09
H -1.06 0.37 -2.34
H -2.61 1.22 -2.28
H -2.47 -0.40 -1.57
H -2.58 -0.77 1.34
H 0.31 0.66 2.06
H 0.66 -1.55 0.77
H 0.04 -1.19 -0.84
H 1.30 0.97 -0.91
H 3.02 -1.00 0.79
H 3.64 0.44 -0.17

19
CSC(O)(O)C[C@@H]1CO1 conformer 4, 0.65 kcal/mol
C -1.65 1.58 -1.83
S 0.04 1.05 -2.19
C 0.53 0.39 -0.56
O 1.88 0.12 -0.74
O 0.32 1.35 0.45
C -0.28 -0.85 -0.18
C 0.17 -1.60 1.05
C 0.74 -0.99 2.26
O 1.59 -1.66 1.31
H -2.33 0.74 -1.74
H -1.96 2.19 -2.67
H -1.67 2.18 -0.92
H 2.13 -0.50 -0.03
H 0.85 2.11 0.20
H -1.32 -0.57 -0.05
H -0.22 -1.53 -1.03
H -0.31 -2.56 1.17
H 0.87 0.08 2.30
H 0.64 -1.52 3.20